# Bond strengths, computed (isolated molecules, 298.15 K, machine-learned potential, ±2 kJ/mol)

## CC(C)CC=Cc1cccc(C(C)C)c1

bond: radicals formed; bond dissociation enthalpy (kJ/mol)
- C-C: C[CH]C (isopropyl radical) + [CH2]C=Cc1cccc(C(C)C)c1; 288.9
- C-C: C[CH]c1cccc(C=CCC(C)C)c1 + [CH3] (methyl radical); 321.1
- C-H: CC(C)[CH]C=Cc1cccc(C(C)C)c1 + [H] (hydrogen atom); 337.3
- C-H: C[C](C)c1cccc(C=CCC(C)C)c1 + [H] (hydrogen atom); 363.4
- C-C: [CH3] (methyl radical) + C[CH]CC=Cc1cccc(C(C)C)c1; 373.7
- C-H: C[C](C)CC=Cc1cccc(C(C)C)c1 + [H] (hydrogen atom); 407.0
- C-C: CC(C)CC=Cc1c[c]ccc1 + C[CH]C (isopropyl radical); 420.7
- C-C: [CH2]C(C)C + [CH]=Cc1cccc(C(C)C)c1; 424.0
- C-H: [CH2]C(C)c1cccc(C=CCC(C)C)c1 + [H] (hydrogen atom); 424.7
- C-H: [CH2]C(C)CC=Cc1cccc(C(C)C)c1 + [H] (hydrogen atom); 425.2
- C-H: CC(C)CC=[C]c1cccc(C(C)C)c1 + [H] (hydrogen atom); 434.9
- C-H: CC(C)C[C]=Cc1cccc(C(C)C)c1 + [H] (hydrogen atom); 450.5
- C-H: CC(C)CC=Cc1[c]c(C(C)C)ccc1 + [H] (hydrogen atom); 467.6
- C-H: CC(C)CC=Cc1[c]ccc(C(C)C)c1 + [H] (hydrogen atom); 469.4
- C-H: CC(C)CC=Cc1cc[c]c(C(C)C)c1 + [H] (hydrogen atom); 469.7
- C-H: CC(C)CC=Cc1c[c]cc(C(C)C)c1 + [H] (hydrogen atom); 469.8
- C-C: [CH]=CCC(C)C + CC(C)c1c[c]ccc1; 487.8

## CC(C)CC=Cc1cccc(C2CC2)c1

- C-C: C[CH]C (isopropyl radical) + [CH2]C=Cc1cccc(C2CC2)c1; 292.6
- C-H: CC(C)[CH]C=Cc1cccc(C2CC2)c1 + [H] (hydrogen atom); 340.9
- C-C: [CH3] (methyl radical) + C[CH]CC=Cc1cccc(C2CC2)c1; 371.7
- C-H: CC(C)CC=Cc1cccc([C]2CC2)c1 + [H] (hydrogen atom); 408.0
- C-H: C[C](C)CC=Cc1cccc(C2CC2)c1 + [H] (hydrogen atom); 410.6
- C-C: [CH2]C(C)C + [CH]=Cc1cccc(C2CC2)c1; 423.9
- C-H: [CH2]C(C)CC=Cc1cccc(C2CC2)c1 + [H] (hydrogen atom); 427.9
- C-H: CC(C)CC=[C]c1cccc(C2CC2)c1 + [H] (hydrogen atom); 439.2
- C-H: CC(C)C[C]=Cc1cccc(C2CC2)c1 + [H] (hydrogen atom); 451.1
- C-H: CC(C)CC=Cc1cccc(C2[CH]C2)c1 + [H] (hydrogen atom); 452.4
- C-H: CC(C)CC=Cc1[c]c(C2CC2)ccc1 + [H] (hydrogen atom); 465.7
- C-C: CC(C)CC=Cc1c[c]ccc1 + [CH]1CC1; 470.1
- C-H: CC(C)CC=Cc1c[c]cc(C2CC2)c1 + [H] (hydrogen atom); 472.1
- C-H: CC(C)CC=Cc1[c]ccc(C2CC2)c1 + [H] (hydrogen atom); 472.3
- C-H: CC(C)CC=Cc1cc[c]c(C2CC2)c1 + [H] (hydrogen atom); 475.2
- C-C: [CH]=CCC(C)C + [c]1cccc(C2CC2)c1; 487.9

## CC(C)CC=Cc1cccc(C=O)c1

- C-C: C[CH]C (isopropyl radical) + [CH2]C=Cc1cccc(C=O)c1; 290.4
- C-H: CC(C)[CH]C=Cc1cccc(C=O)c1 + [H] (hydrogen atom); 337.7
- C-C: [CH3] (methyl radical) + C[CH]CC=Cc1cccc(C=O)c1; 372.0
- C-H: CC(C)CC=Cc1cccc([C]=O)c1 + [H] (hydrogen atom); 380.3
- C-H: C[C](C)CC=Cc1cccc(C=O)c1 + [H] (hydrogen atom); 407.1
- C-C: CC(C)CC=Cc1c[c]ccc1 + [CH]=O (formyl radical); 414.6
- C-C: [CH2]C(C)C + [CH]=Cc1cccc(C=O)c1; 424.9
- C-H: [CH2]C(C)CC=Cc1cccc(C=O)c1 + [H] (hydrogen atom); 426.1
- C-H: CC(C)CC=[C]c1cccc(C=O)c1 + [H] (hydrogen atom); 437.1
- C-H: CC(C)C[C]=Cc1cccc(C=O)c1 + [H] (hydrogen atom); 451.0
- C-H: CC(C)CC=Cc1[c]ccc(C=O)c1 + [H] (hydrogen atom); 469.6
- C-H: CC(C)CC=Cc1c[c]cc(C=O)c1 + [H] (hydrogen atom); 472.1
- C-H: CC(C)CC=Cc1[c]c(C=O)ccc1 + [H] (hydrogen atom); 475.8
- C-H: CC(C)CC=Cc1cc[c]c(C=O)c1 + [H] (hydrogen atom); 475.9
- C-C: [CH]=CCC(C)C + O=Cc1c[c]ccc1; 490.4

## CC(C)CC=Cc1cccc(CN)c1

- C-C: C[CH]C (isopropyl radical) + [CH2]C=Cc1cccc(CN)c1; 288.9
- C-N: [CH2]c1cccc(C=CCC(C)C)c1 + [NH2] (amino radical); 310.0
- C-H: CC(C)CC=Cc1cccc([CH]N)c1 + [H] (hydrogen atom); 336.3
- C-H: CC(C)[CH]C=Cc1cccc(CN)c1 + [H] (hydrogen atom); 337.5
- C-C: [CH3] (methyl radical) + C[CH]CC=Cc1cccc(CN)c1; 372.0
- C-C: CC(C)CC=Cc1c[c]ccc1 + [CH2]N; 397.4
- C-H: C[C](C)CC=Cc1cccc(CN)c1 + [H] (hydrogen atom); 406.8
- N-H: CC(C)CC=Cc1cccc(C[NH])c1 + [H] (hydrogen atom); 420.1
- C-H: [CH2]C(C)CC=Cc1cccc(CN)c1 + [H] (hydrogen atom); 425.7
- C-C: [CH2]C(C)C + [CH]=Cc1cccc(CN)c1; 428.1
- C-H: CC(C)CC=[C]c1cccc(CN)c1 + [H] (hydrogen atom); 434.5
- C-H: CC(C)C[C]=Cc1cccc(CN)c1 + [H] (hydrogen atom); 450.4
- C-H: CC(C)CC=Cc1[c]c(CN)ccc1 + [H] (hydrogen atom); 467.5
- C-H: CC(C)CC=Cc1[c]ccc(CN)c1 + [H] (hydrogen atom); 469.1
- C-H: CC(C)CC=Cc1c[c]cc(CN)c1 + [H] (hydrogen atom); 470.0
- C-H: CC(C)CC=Cc1cc[c]c(CN)c1 + [H] (hydrogen atom); 471.8
- C-C: [CH]=CCC(C)C + NCc1c[c]ccc1; 488.3

## CC(C)CC=Cc1cccc(N)c1

- C-C: C[CH]C (isopropyl radical) + [CH2]C=Cc1cccc(N)c1; 289.0
- C-H: CC(C)[CH]C=Cc1cccc(N)c1 + [H] (hydrogen atom); 341.2
- C-C: [CH3] (methyl radical) + C[CH]CC=Cc1cccc(N)c1; 371.9
- N-H: CC(C)CC=Cc1cccc([NH])c1 + [H] (hydrogen atom); 379.4
- C-H: C[C](C)CC=Cc1cccc(N)c1 + [H] (hydrogen atom); 406.8
- C-C: [CH2]C(C)C + [CH]=Cc1cccc(N)c1; 423.6
- C-H: [CH2]C(C)CC=Cc1cccc(N)c1 + [H] (hydrogen atom); 426.6
- C-N: CC(C)CC=Cc1c[c]ccc1 + [NH2] (amino radical); 434.5
- C-H: CC(C)CC=[C]c1cccc(N)c1 + [H] (hydrogen atom); 435.0
- C-H: CC(C)C[C]=Cc1cccc(N)c1 + [H] (hydrogen atom); 450.2
- C-H: CC(C)CC=Cc1c[c]cc(N)c1 + [H] (hydrogen atom); 469.8
- C-H: CC(C)CC=Cc1[c]c(N)ccc1 + [H] (hydrogen atom); 471.1
- C-H: CC(C)CC=Cc1[c]ccc(N)c1 + [H] (hydrogen atom); 472.6
- C-H: CC(C)CC=Cc1cc[c]c(N)c1 + [H] (hydrogen atom); 474.5
- C-C: [CH]=CCC(C)C + Nc1c[c]ccc1; 487.6

## CC(C)CC=Cc1cccc(O)c1

- C-C: C[CH]C (isopropyl radical) + [CH2]C=Cc1cccc(O)c1; 289.2
- C-H: CC(C)[CH]C=Cc1cccc(O)c1 + [H] (hydrogen atom); 337.8
- O-H: CC(C)CC=Cc1cccc([O])c1 + [H] (hydrogen atom); 366.8
- C-C: [CH3] (methyl radical) + C[CH]CC=Cc1cccc(O)c1; 372.0
- C-H: C[C](C)CC=Cc1cccc(O)c1 + [H] (hydrogen atom); 407.1
- C-C: [CH2]C(C)C + [CH]=Cc1cccc(O)c1; 423.7
- C-H: [CH2]C(C)CC=Cc1cccc(O)c1 + [H] (hydrogen atom); 425.4
- C-H: CC(C)CC=[C]c1cccc(O)c1 + [H] (hydrogen atom); 434.9
- C-H: CC(C)C[C]=Cc1cccc(O)c1 + [H] (hydrogen atom); 450.0
- C-O: CC(C)CC=Cc1c[c]ccc1 + [OH] (hydroxyl radical); 465.7
- C-H: CC(C)CC=Cc1c[c]cc(O)c1 + [H] (hydrogen atom); 471.3
- C-H: CC(C)CC=Cc1[c]c(O)ccc1 + [H] (hydrogen atom); 471.9
- C-H: CC(C)CC=Cc1cc[c]c(O)c1 + [H] (hydrogen atom); 475.0
- C-H: CC(C)CC=Cc1[c]ccc(O)c1 + [H] (hydrogen atom); 476.5
- C-C: [CH]=CCC(C)C + Oc1c[c]ccc1; 488.7

## CC(C)CC=Cc1cccc(S(C)(=O)=O)c1

- C-C: C[CH]C (isopropyl radical) + [CH2]C=Cc1cccc(S(C)(=O)=O)c1; 290.8
- C-S: CC(C)CC=Cc1cccc([S](=O)=O)c1 + [CH3] (methyl radical); 299.9
- C-H: CC(C)[CH]C=Cc1cccc(S(C)(=O)=O)c1 + [H] (hydrogen atom); 341.9
- C-S: CC(C)CC=Cc1c[c]ccc1 + C[S](=O)=O; 348.5
- C-C: [CH3] (methyl radical) + C[CH]CC=Cc1cccc(S(C)(=O)=O)c1; 372.4
- C-H: C[C](C)CC=Cc1cccc(S(C)(=O)=O)c1 + [H] (hydrogen atom); 407.5
- C-H: [CH2]C(C)CC=Cc1cccc(S(C)(=O)=O)c1 + [H] (hydrogen atom); 426.0
- C-C: [CH2]C(C)C + [CH]=Cc1cccc(S(C)(=O)=O)c1; 426.4
- C-H: [CH2]S(=O)(=O)c1cccc(C=CCC(C)C)c1 + [H] (hydrogen atom); 436.3
- C-H: CC(C)CC=[C]c1cccc(S(C)(=O)=O)c1 + [H] (hydrogen atom); 436.8
- C-H: CC(C)C[C]=Cc1cccc(S(C)(=O)=O)c1 + [H] (hydrogen atom); 451.4
- C-H: CC(C)CC=Cc1c[c]cc(S(C)(=O)=O)c1 + [H] (hydrogen atom); 473.1
- C-H: CC(C)CC=Cc1[c]ccc(S(C)(=O)=O)c1 + [H] (hydrogen atom); 473.4
- C-H: CC(C)CC=Cc1[c]c(S(C)(=O)=O)ccc1 + [H] (hydrogen atom); 475.6
- C-H: CC(C)CC=Cc1cc[c]c(S(C)(=O)=O)c1 + [H] (hydrogen atom); 480.2
- C-C: [CH]=CCC(C)C + CS(=O)(=O)c1c[c]ccc1; 492.9

## CC(C)c1cccc(C=CCC(C)(C)C)c1

- C-C: [CH2]C=Cc1cccc(C(C)C)c1 + C[C](C)C (tert-butyl radical); 284.2
- C-C: [CH3] (methyl radical) + C[CH]c1cccc(C=CCC(C)(C)C)c1; 320.0
- C-H: CC(C)c1cccc(C=C[CH]C(C)(C)C)c1 + [H] (hydrogen atom); 338.3
- C-H: C[C](C)c1cccc(C=CCC(C)(C)C)c1 + [H] (hydrogen atom); 364.5
- C-C: C[C](C)CC=Cc1cccc(C(C)C)c1 + [CH3] (methyl radical); 366.7
- C-C: C[CH]C (isopropyl radical) + CC(C)(C)CC=Cc1c[c]ccc1; 420.8
- C-H: [CH2]C(C)c1cccc(C=CCC(C)(C)C)c1 + [H] (hydrogen atom); 424.7
- C-C: [CH]=Cc1cccc(C(C)C)c1 + [CH2]C(C)(C)C; 425.2
- C-H: [CH2]C(C)(C)CC=Cc1cccc(C(C)C)c1 + [H] (hydrogen atom); 427.2
- C-H: CC(C)c1cccc([C]=CCC(C)(C)C)c1 + [H] (hydrogen atom); 433.9
- C-H: CC(C)c1cccc(C=[C]CC(C)(C)C)c1 + [H] (hydrogen atom); 448.1
- C-H: CC(C)c1[c]c(C=CCC(C)(C)C)ccc1 + [H] (hydrogen atom); 465.5
- C-H: CC(C)c1cc[c]c(C=CCC(C)(C)C)c1 + [H] (hydrogen atom); 469.4
- C-H: CC(C)c1[c]ccc(C=CCC(C)(C)C)c1 + [H] (hydrogen atom); 469.7
- C-H: CC(C)c1c[c]cc(C=CCC(C)(C)C)c1 + [H] (hydrogen atom); 469.8
- C-C: CC(C)c1c[c]ccc1 + [CH]=CCC(C)(C)C; 488.3